Reaction energies, calculated (isolated molecules, 298.15 K, ±0.8 kcal/mol)

reaction: reaction enthalpy (kcal/mol) | ΔG (kcal/mol) | log10 K
- CC(=O)OCC(O)(C#N)c1cccc(C(N)=O)c1 -> CC(=O)OCC(=O)c1cccc(C(N)=O)c1 + hydrogen cyanide (C#N): 10.0 | -1.5 | 1.1
- CN=C(COC(C)=O)c1cccc(C)c1 + water (O) -> CC(=O)OCC(=O)c1cccc(C)c1 + methylamine (CN): -0.6 | -2.1 | 1.6
- CC(=O)OCC(=NO)c1cccc(C2CC2)c1 + water (O) -> CC(=O)OCC(=O)c1cccc(C2CC2)c1 + hydroxylamine (NO): 9.4 | 7.7 | -5.7
- acetic acid (CC(=O)O) + O=Cc1cccc(C(=O)CO)c1 -> CC(=O)OCC(=O)c1cccc(C=O)c1 + water (O): -0.6 | 1.1 | -0.8
- CC(=O)OCC(O)(C#N)c1cccc(Cl)c1 -> CC(=O)OCC(=O)c1cccc(Cl)c1 + hydrogen cyanide (C#N): 10.4 | -1.3 | 0.9
- CN=C(COC(C)=O)c1cccc(F)c1 + water (O) -> CC(=O)OCC(=O)c1cccc(F)c1 + methylamine (CN): 0.2 | -1.3 | 0.9
- acetic acid (CC(=O)O) + Nc1cccc(C(=O)CO)c1 -> CC(=O)OCC(=O)c1cccc(N)c1 + water (O): -0.3 | 1.4 | -1.0
- CC(=O)Oc1ccc([N+](=O)[O-])c(C(=O)CC(=O)O)c1 + water (O) -> CC(=O)Oc1cccc(C(=O)CC(=O)O)c1 + nitric acid (O[N+](=O)[O-]): 24.8 | 23.2 | -17.0
- CC(=O)Oc1cccc(C(O)(O)CC(C)(C)C)c1 -> CC(=O)Oc1cccc(C(=O)CC(C)(C)C)c1 + water (O): 1.9 | -10.2 | 7.5
- CC(=O)Oc1cc(C(=O)CC(N)=O)ccc1Cl + hydrogen chloride (Cl) -> CC(=O)Oc1cccc(C(=O)CC(N)=O)c1 + chlorine (ClCl): 28.2 | 27.5 | -20.2
- CC(=O)Oc1cccc(C(=O)CC(C)C)c1 -> CC(=O)Oc1cccc(C(=O)CC2CC2)c1 + hydrogen ([H][H]): 38.1 | 30.0 | -22.0
- CC(=O)Oc1cccc(C=O)c1 + propanal (CCC=O) -> CC(=O)Oc1cccc(C(=O)CC=O)c1 + methane (C): -6.2 | -3.7 | 2.7